## Calculated deprotonation enthalpies (gas phase, 298.15 K, ±0.6 kcal/mol)

### CC(C)(C)c1cccc(C(=O)OCCN)c1

ion formed,atom,deprotonation enthalpy (kcal/mol)
CC(C)(C)c1cccc(C(=O)OCC[NH-])c1,N,389.3

### CC(C)(C)c1cccc(C(=O)OCCO)c1

ion formed,atom,deprotonation enthalpy (kcal/mol)
CC(C)(C)c1cccc(C(=O)OCC[O-])c1,O,365.8

### CC(C)(C)c1cccc(C(=O)OCS)c1

ion formed,atom,deprotonation enthalpy (kcal/mol)
CC(C)(C)c1cccc(C(=O)OC[S-])c1,S,343.7